Computed electron affinities of radicals (isolated molecules, 298.15 K, from a machine-learned potential, ±0.5 kcal/mol)

radical	anion	electron affinity (kcal/mol)
C=C(C)C([O])C(O)C[SiH3]	C=C(C)C([O-])C(O)C[SiH3]	65.8
C=C(C)C(O)C([O])C[SiH3]	C=C(C)C(O)C([O-])C[SiH3]	63.8
C=CC([O])C(C)O	C=CC([O-])C(C)O	61.0
C=CC(O)C(C)[O]	C=CC(O)C(C)[O-]	62.0